# Reaction enthalpies from bond strengths, calculated (isolated molecules, 298.15 K, bond dissociation enthalpies in kJ/mol, from a machine-learned potential, ±2 kJ/mol)

Nc1ccc(C2C=CCC2)cc1 + ClCl → Cl + Nc1ccc(C2C=CC(Cl)C2)cc1; broken H-C in Nc1ccc(C2C=CCC2)cc1 354, Cl-Cl in ClCl 242; formed H-Cl in Cl 431, C-Cl in Nc1ccc(C2C=CC(Cl)C2)cc1 297; ΔH 596 - 728 = -132 kJ/mol